**Calculated heats of reaction (isolated molecules, 298.15 K, ±2 kJ/mol)**

reaction	type	ΔH (kJ/mol)	ΔG (kJ/mol)
NC(=O)CN=CCF + C = CCN=CCF + NC=O	exchange of groups with methane	37	27
NC(=O)CN=CCF + ClCl = NC(=O)C(Cl)N=CCF + Cl	chlorination of a saturated carbon	-109	-107
NC(=O)CN=CCF + ClCl = NC(=O)CN=CC(F)Cl + Cl	chlorination of a saturated carbon	-125	-122
NC(=O)CN=CCF + [H][H] = NC(=O)CNCCF	hydrogenation of the C=N bond	-100	-62
NC(=O)CN=CCF + C = CC=NCC(N)=O + CF	exchange of groups with methane	8	3
NC(=O)CN=CCF + O = N + O=C(O)CN=CCF	hydrolysis of the C(=O)-N bond	18	19
c1ccc2occc2c1 + O[N+](=O)[O-] = O=[N+]([O-])c1ccc2ccoc2c1 + O	nitration of the aromatic ring with nitric acid	-128	-122
c1ccc2occc2c1 + O[N+](=O)[O-] = O=[N+]([O-])c1cccc2occc12 + O	nitration of the aromatic ring with nitric acid	-128	-122
c1ccc2occc2c1 + ClCl = Clc1coc2ccccc12 + Cl	chlorination of the aromatic ring	-110	-109
c1ccc2occc2c1 + ClCl = Clc1cc2ccccc2o1 + Cl	chlorination of the aromatic ring	-113	-111
OCCC(O)CS + C = CC(O)CCO + CS	exchange of groups with methane	16	8
OCCC(O)CS = C=CC(O)CS + O	loss of water	42	-4
OCCC(O)CS + ClCl = OCC(Cl)C(O)CS + Cl	chlorination of a saturated carbon	-127	-124
OCCC(O)CS + ClCl = OCCC(O)C(S)Cl + Cl	chlorination of a saturated carbon	-119	-117
OCCC(O)CS = O=C(CS)CCO + [H][H]	loss of hydrogen from the alcohol	61	24
OCCC(O)CS = O=CCC(O)CS + [H][H]	loss of hydrogen from the alcohol	70	34
OCCC(O)CS = OCC=CCS + O	loss of water	53	3
OCCC(O)CS + C = CCS + OCCCO	exchange of groups with methane	31	22
C[Si](C)(C)CC(N)=S + ClCl = C[Si](C)(CCl)CC(N)=S + Cl	chlorination of a saturated carbon	-116	-111
C[Si](C)(C)CC(N)=S + C = CC[Si](C)(C)C + NC=S	exchange of groups with methane	50	39
C[Si](C)(C)CC(N)=S + ClCl = C[Si](C)(C)C(Cl)C(N)=S + Cl	chlorination of a saturated carbon	-120	-116
OCC1C=CC=C1 + [H][H] = OCC1C=CCC1	hydrogenation of the C=C bond	-108	-71
OCC1C=CC=C1 + Cl = OCC1C=CCC1Cl	addition of hydrogen chloride to the C=C bond	-50	-6
OCC1C=CC=C1 + Br = OCC1C=CCC1Br	addition of hydrogen bromide to the C=C bond	-58	-13
OCC1C=CC=C1 + O = OCC1C=CCC1O	addition of water to the C=C bond	-33	15
OCC1C=CC=C1 + O = OCC1C=CC(O)C1	addition of water to the C=C bond	-32	17
OCC1C=CC=C1 = C=C1C=CC=C1 + O	loss of water	12	-32
OCC1C=CC=C1 + C = CC1C=CC=C1 + CO	exchange of groups with methane	23	15
OCC1C=CC=C1 + Cl = OCC1C=CC(Cl)C1	addition of hydrogen chloride to the C=C bond	-52	-7
C=CCCC(C)CN + O = CC(O)CCC(C)CN	addition of water to the C=C bond	-52	-5
C=CCCC(C)CN + Br = CC(Br)CCC(C)CN	addition of hydrogen bromide to the C=C bond	-84	-39
C=CCCC(C)CN + ClCl = C=CC(Cl)CC(C)CN + Cl	chlorination of a saturated carbon	-130	-127
C=CCCC(C)CN + Cl = CC(Cl)CCC(C)CN	addition of hydrogen chloride to the C=C bond	-75	-30
C=CCCC(C)CN + C = C=CCC + CC(C)CN	exchange of groups with methane	9	-1
C=CCCC(C)CN + [H][H] = CCCCC(C)CN	hydrogenation of the C=C bond	-126	-91
C=CCCC(C)CN + BrBr = CC(CN)CCC(Br)CBr	addition of bromine to the C=C bond	-126	-77
C=CCCC(C)CN + ClCl = C=CCC(Cl)C(C)CN + Cl	chlorination of a saturated carbon	-130	-129
CCC1CCN(C=O)C1 + ClCl = CCC1CC(Cl)N(C=O)C1 + Cl	chlorination of a saturated carbon	-139	-136
CCC1CCN(C=O)C1 + ClCl = CCC1CN(C=O)CC1Cl + Cl	chlorination of a saturated carbon	-127	-123
CCC1CCN(C=O)C1 + OO = CCC1CCN(C(=O)O)C1 + O	oxidation of the C(=O)-H group with hydrogen peroxide	-350	-344
CCC1CCN(C=O)C1 + C = CC + CC1CCN(C=O)C1	exchange of groups with methane	11	8
CCCC(C=O)CC=O + NO = CCCC(C=O)CC=NO + O	oxime formation	-51	-43
CCCC(C=O)CC=O + C#N = CCCC(CC=O)C(O)C#N	addition of hydrogen cyanide to the carbonyl group	-59	-8
CCCC(C=O)CC=O + ClCl = O=CCC(C=O)CCCCl + Cl	chlorination of a saturated carbon	-119	-116
CCCC(C=O)CC=O + ClCl = CC(Cl)CC(C=O)CC=O + Cl	chlorination of a saturated carbon	-132	-127
CCCC(C=O)CC=O + [H][H] = CCCC(CO)CC=O	hydrogenation of the C=O bond	-70	-29
CCCC(C=O)CC=O + NO = CCCC(C=NO)CC=O + O	oxime formation	-51	-45
CCCC(C=O)CC=O + OO = CCCC(CC=O)C(=O)O + O	oxidation of the C(=O)-H group with hydrogen peroxide	-367	-361
CCCC(C=O)CC=O + O = CCCC(CC=O)C(O)O	hydration of the carbonyl group	-34	17